# Calculated isomers (gas phase, 298.15 K)

## C9H12O2 (±0.2 kcal/mol)

isomer	relative enthalpy (kcal/mol)
C#C/C=C\CO[C@H](C=C)OC	0.1
C#C/C=C/CO[C@H](C=C)OC	0.0

## C8H8FN (±0.5 kcal/mol)

isomer	relative enthalpy (kcal/mol)
Fc1cnccc1C1CC1	24.7
N#C[C@@H]1C=C[C@H](CF)C=C1	29.8
Fc1ncccc1C1CC1	19.3
F/C=C\Cc1ccncc1	19.4
Fc1cccnc1C1CC1	21.9
N=C(F)Cc1ccccc1	0.0
CC#Cc1ccc(CF)[nH]1	39.9
Fc1cccc(C2CC2)n1	16.7
Fc1ccc([C@H]2CN2)cc1	26.4
F[N@]1C[C@H]1c1ccccc1	67.5
Fc1ccc(C2CC2)cn1	19.4